Conformers, computed (gas phase, atoms numbered as in the SMILES, hydrogens last, from a machine-learned potential, ±0.1 kcal/mol)

**CP(C)c1ccc(C(F)(F)F)s1**

conformer: shape | relative energy (kcal/mol)
1: C1-P2-C4-C5 -129°; C6-C7-C8-F9 119° | 0.00
2: C1-P2-C4-C5 -137°; C6-C7-C8-F9 -145° | 0.12
3: C1-P2-C4-C5 50°; C6-C7-C8-F9 121° | 1.28

**CC#CCC(=O)O/N=C/OC**

1: C3-C4-C5-O6 111°; C4-C5-O7-N8 179°; C5-O7-N8-C9 -174°; N8-C9-O10-C11 0° | 0.00
2: C3-C4-C5-O6 0°; C4-C5-O7-N8 180°; C5-O7-N8-C9 -180°; N8-C9-O10-C11 0° | 0.02
3: C3-C4-C5-O6 107°; C4-C5-O7-N8 176°; C5-O7-N8-C9 175°; N8-C9-O10-C11 -1° | 0.04
4: C3-C4-C5-O6 -139°; C4-C5-O7-N8 178°; C5-O7-N8-C9 177°; N8-C9-O10-C11 0° | 0.04
5: C3-C4-C5-O6 0°; C4-C5-O7-N8 0°; C5-O7-N8-C9 180°; N8-C9-O10-C11 0° | 0.62

**CC#CCC(=O)O/N=C\OC**

1: C3-C4-C5-O6 0°; C4-C5-O7-N8 -180°; C5-O7-N8-C9 -179°; N8-C9-O10-C11 180° | 0.00
2: C3-C4-C5-O6 0°; C4-C5-O7-N8 0°; C5-O7-N8-C9 180°; N8-C9-O10-C11 -180° | 0.28
3: C3-C4-C5-O6 131°; C4-C5-O7-N8 -178°; C5-O7-N8-C9 -179°; N8-C9-O10-C11 180° | 0.32
4: C3-C4-C5-O6 147°; C4-C5-O7-N8 -176°; C5-O7-N8-C9 -174°; N8-C9-O10-C11 -177° | 0.46
5: C3-C4-C5-O6 150°; C4-C5-O7-N8 -176°; C5-O7-N8-C9 -173°; N8-C9-O10-C11 5° | 0.58

**C=CCCC(=O)S**

1: C1-C2-C3-C4 -115°; C2-C3-C4-C5 -67°; C3-C4-C5-O6 -15°; C4-C5-S7-H15 176° | 0.00
2: C1-C2-C3-C4 -117°; C2-C3-C4-C5 -179°; C3-C4-C5-O6 2°; C4-C5-S7-H15 -180° | 0.17
3: C1-C2-C3-C4 112°; C2-C3-C4-C5 -67°; C3-C4-C5-O6 -47°; C4-C5-S7-H15 179° | 0.18
4: C1-C2-C3-C4 1°; C2-C3-C4-C5 71°; C3-C4-C5-O6 32°; C4-C5-S7-H15 -176° | 0.23
5: C1-C2-C3-C4 -1°; C2-C3-C4-C5 -179°; C3-C4-C5-O6 5°; C4-C5-S7-H15 -178° | 0.31

**O=CCC(=O)C(=O)Cc1ccccc1**

1: O1-C2-C3-C4 -8°; C2-C3-C4-O5 108°; C3-C4-C6-O7 -5°; C4-C6-C8-C9 86°; C6-C8-C9-C10 82° | 0.00
2: O1-C2-C3-C4 -8°; C2-C3-C4-O5 116°; C3-C4-C6-O7 -18°; C4-C6-C8-C9 -77°; C6-C8-C9-C10 -78° | 0.05
3: O1-C2-C3-C4 4°; C2-C3-C4-O5 -116°; C3-C4-C6-O7 25°; C4-C6-C8-C9 -177°; C6-C8-C9-C10 -77° | 0.37

**C=CC[C@@H](F)c1ccccc1**

1: C1-C2-C3-C4 -114°; C2-C3-C4-F5 178°; C3-C4-C6-C7 -79° | 0.00
2: C1-C2-C3-C4 119°; C2-C3-C4-F5 61°; C3-C4-C6-C7 -94° | 0.11
3: C1-C2-C3-C4 113°; C2-C3-C4-F5 170°; C3-C4-C6-C7 100° | 0.37
4: C1-C2-C3-C4 -119°; C2-C3-C4-F5 -63°; C3-C4-C6-C7 74° | 0.50
5: C1-C2-C3-C4 -5°; C2-C3-C4-F5 66°; C3-C4-C6-C7 -97° | 1.12